Geometry (computed, isolated molecules, Å, at the energy minimum)

18
C7H6N4O
H -1.4087 -3.1638 1.0922
H 1.0196 1.8930 -1.1572
C -0.0506 -0.3372 -0.1819
H -0.8171 -3.8213 -1.2616
O 1.4133 4.0704 -0.2198
N -0.8336 -0.4752 1.9671
N 0.2803 -0.6374 -1.4259
N 0.8153 3.0723 0.5564
C -0.9482 -2.4694 0.4049
C -0.6509 -1.1660 0.7767
C -0.0174 -1.8986 -1.7595
H -0.3371 1.5324 2.4330
C 0.7012 2.0073 -0.1282
N 0.1299 0.8802 0.4515
H 1.4480 4.8120 0.3876
C -0.3635 0.7165 1.7316
C -0.6169 -2.8249 -0.8974
H 0.2363 -2.1901 -2.7694

Structure: O/N=C/n1cnc2cccnc21

19
C5H10OS3
H 2.0874 0.5697 0.0142
C 2.0752 -0.4504 0.3950
S 0.4453 1.3909 2.0497
C 1.8615 -1.1160 -2.2239
H -1.4838 -1.5653 1.4329
H 2.0688 -0.0817 -2.4896
C -1.4701 -0.4795 1.3510
H 2.6382 -0.4917 1.3256
H -3.0808 2.0182 -0.8864
H 2.1882 -1.7648 -3.0322
S -2.3010 -0.0929 -0.2119
H -2.0145 -0.0324 2.1777
H -3.1340 1.8844 0.8821
C -0.0529 0.0084 1.3371
O 0.7096 -0.8301 0.6418
H -1.5892 2.2025 0.0585
H 0.7968 -1.2559 -2.0573
S 2.7953 -1.5932 -0.7583
C -2.5399 1.6799 -0.0058

Structure: CSCOC(=S)CSC

26
C8H4BrClF3N3O6
H 0.7819 0.1754 3.3573
C -2.1674 1.5000 0.4328
C 1.6859 -0.1189 1.7519
F 1.3519 -2.6459 -1.4021
O -0.1370 2.6347 0.8126
F -3.2002 1.0217 1.1434
H 0.7018 2.5636 1.3005
F -2.5726 2.6256 -0.1911
C 1.3295 -1.2793 -1.5229
N -2.1602 -0.8972 -2.5049
Br 3.5039 -2.2176 1.3440
N -0.4983 0.0287 -0.5299
C -1.0020 1.8185 1.3854
C -1.7384 0.4741 -0.6064
Cl -4.1908 0.5263 -1.7917
H 1.1055 -1.9652 0.8180
O 1.9919 1.0278 1.5607
O -0.9207 1.3235 2.4750
C -2.5785 0.0005 -1.6254
C 1.9164 -1.2467 0.7641
N -0.9016 -1.3153 -2.4426
O 2.1053 -0.7333 -0.5108
C -0.1297 -0.8291 -1.4811
O 1.0757 -0.5855 2.8350
H 2.8021 -0.9982 -2.6638
O 1.8455 -0.8883 -2.7081

Structure: O=C(O)[C@H](Br)O[C@@](O)(F)c1nnc(Cl)c(C(F)(F)C(=O)O)n1

22
C8H10O4
H -0.8145 2.2373 -3.4897
H -0.4845 0.9343 1.7376
C -0.3119 0.5950 -1.1144
C -0.6547 -0.3190 -0.0002
H -0.7399 0.3083 -2.0663
O 1.4615 3.5909 -1.8750
H 0.6598 1.3390 -3.8269
C 0.2732 2.2998 -3.4873
H 0.1451 -4.1067 3.0674
C 0.4515 1.6881 -0.9878
O -0.4975 -0.9924 2.3138
H 0.8828 1.9787 -0.0380
C -0.0901 -0.0148 1.3792
C -0.4626 -3.2098 3.0871
H 0.9967 0.0420 1.3233
C 0.1353 -2.1840 2.1787
H -1.4690 -3.4355 2.7395
O -1.3747 -1.2734 -0.1896
H 0.5966 3.0839 -4.1635
C 0.7835 2.6096 -2.1058
H -0.5377 -2.8190 4.0988
O 1.0512 -2.3523 1.4191

Structure: CC(=O)/C=C/C(=O)COC(C)=O

22
C8H10O4
H -2.8225 3.4473 -1.5546
H 1.1739 0.7310 1.7770
C 1.1678 -1.3226 1.3428
C 0.7892 0.5329 -0.3442
C 1.2081 -3.8149 0.8474
O -1.0803 2.1117 0.7076
C -0.5432 0.2800 -1.0416
H 2.1918 -3.9211 1.3058
C -1.9631 3.6530 -0.9219
H 1.3962 -1.6005 2.3634
H -0.3664 -0.2737 -1.9557
H 0.4689 -4.0218 1.6221
C 1.0328 -2.4103 0.3439
H -1.2263 -0.2655 -0.3937
C -1.3604 2.3723 -0.4377
O -1.1365 1.5180 -1.4484
C 1.0399 -0.0316 1.0208
O 1.6165 1.2583 -0.8445
H 1.0995 -4.5207 0.0309
H -2.2494 4.2622 -0.0727
O 0.7890 -2.1650 -0.8227
H -1.2255 4.1809 -1.5238

Structure: CC(=O)/C=C\C(=O)COC(C)=O

28
C7H18O2Si
H -1.3178 -1.6158 1.4723
H -1.0820 -1.3958 -1.9606
H 3.3412 -0.5030 -0.4579
H -1.3988 2.1674 -2.2566
H -2.2583 -1.5744 -0.6575
H -0.1023 -2.4048 2.4901
H 1.0124 1.8758 1.3224
C -1.7988 -0.8595 -1.3386
C 1.5742 1.1642 0.7185
C -0.5072 1.8549 -1.7103
C 2.6141 -1.3028 -0.3082
H 1.9170 1.6633 -0.1859
H -0.0731 2.7408 -1.2465
H 2.8341 -2.1143 -0.9962
H -2.2960 0.5449 1.6390
O 1.2956 -0.8687 -0.6072
H 0.2092 1.4646 -2.4344
C -0.2590 -1.8734 1.5555
H 0.0167 -2.5176 0.7194
H 2.4346 0.8406 1.3030
O 0.5538 -0.7175 1.6058
C 0.6966 -0.0285 0.3703
H -2.9711 1.6500 0.4405
H -2.5826 -0.4646 -1.9878
C -2.0409 1.2785 0.8740
Si -0.9472 0.5460 -0.4517
H -1.5497 2.1162 1.3710
H 2.6853 -1.6666 0.7174

Structure: COC(C)(OC)[Si](C)(C)C